# Bonds broken and formed, calculated (gas phase, 298.15 K, bond dissociation enthalpies in kcal/mol, ±0.5 kcal/mol)

O=C(O)C1=NCCO1 + N → NO + O=CC1=NCCO1
Broken: O-C in O=C(O)C1=NCCO1 111.4, N-H in N 107.2
Formed: O-N in NO 63.6, C-H in O=CC1=NCCO1 93.5
ΔH = 218.6 - 157.1 = 61.5 kcal/mol

COC(=O)CC(N)CS + Cl → CCl + NC(CS)CC(=O)O
Broken: C-O in COC(=O)CC(N)CS 89.1, Cl-H in Cl 103.0
Formed: C-Cl in CCl 83.6, O-H in NC(CS)CC(=O)O 111.0
ΔH = 192.1 - 194.6 = -2.5 kcal/mol